# Isomers (computed, gas phase, 298.15 K)

## C5H11BrO2 (±0.8 kJ/mol)

isomer	ΔH relative to the lowest isomer listed (kJ/mol)
CC[C@@H](O)[C@H](O)CBr	1
CC[C@@H](O)[C@@H](O)CBr	0

## C5H12N2O2S (±1.9 kJ/mol)

isomer	ΔH relative to the lowest isomer listed (kJ/mol)
CN(C)COC(=O)NCS	0
C=CCS(=O)(=O)NCCN	96
CN(C)[C@@H]1C[N@@]1S(C)(=O)=O	175